**Bond dissociation enthalpy by substituent (calculated, isolated molecules, 298.15 K, ±0.5 kcal/mol)**

substituent,molecule,product,bond dissociation enthalpy (kcal/mol)
dimethylamino,CC(=O)Nc1cc2cccc(N(C)C)c2[nH]1,CC(=O)Nc1cc2c[c]cc(N(C)C)c2[nH]1 + [H],112.4
methoxy,COc1cccc2cc(NC(C)=O)[nH]c12,COc1c[c]cc2cc(NC(C)=O)[nH]c12 + [H],112.6
tert-butyl,CC(=O)Nc1cc2cccc(C(C)(C)C)c2[nH]1,CC(=O)Nc1cc2c[c]cc(C(C)(C)C)c2[nH]1 + [H],112.7
amino,CC(=O)Nc1cc2cccc(N)c2[nH]1,CC(=O)Nc1cc2c[c]cc(N)c2[nH]1 + [H],112.7
cyclopropyl,CC(=O)Nc1cc2cccc(C3CC3)c2[nH]1,CC(=O)Nc1cc2c[c]cc(C3CC3)c2[nH]1 + [H],112.7
ethyl,CCc1cccc2cc(NC(C)=O)[nH]c12,CCc1c[c]cc2cc(NC(C)=O)[nH]c12 + [H],112.8
isopropyl,CC(=O)Nc1cc2cccc(C(C)C)c2[nH]1,CC(=O)Nc1cc2c[c]cc(C(C)C)c2[nH]1 + [H],112.8
methyl,CC(=O)Nc1cc2cccc(C)c2[nH]1,CC(=O)Nc1cc2c[c]cc(C)c2[nH]1 + [H],112.8
methylthio,CSc1cccc2cc(NC(C)=O)[nH]c12,CSc1c[c]cc2cc(NC(C)=O)[nH]c12 + [H],112.8
aminomethyl,CC(=O)Nc1cc2cccc(CN)c2[nH]1,CC(=O)Nc1cc2c[c]cc(CN)c2[nH]1 + [H],112.8
hydroxy,CC(=O)Nc1cc2cccc(O)c2[nH]1,CC(=O)Nc1cc2c[c]cc(O)c2[nH]1 + [H],112.9
trifluoromethyl,CC(=O)Nc1cc2cccc(C(F)(F)F)c2[nH]1,CC(=O)Nc1cc2c[c]cc(C(F)(F)F)c2[nH]1 + [H],112.9
H,CC(=O)Nc1cc2ccccc2[nH]1,CC(=O)Nc1cc2c[c]ccc2[nH]1 + [H],112.9
hydroxymethyl,CC(=O)Nc1cc2cccc(CO)c2[nH]1,CC(=O)Nc1cc2c[c]cc(CO)c2[nH]1 + [H],112.9
mercapto,CC(=O)Nc1cc2cccc(S)c2[nH]1,CC(=O)Nc1cc2c[c]cc(S)c2[nH]1 + [H],112.9
vinyl,C=Cc1cccc2cc(NC(C)=O)[nH]c12,C=Cc1c[c]cc2cc(NC(C)=O)[nH]c12 + [H],113.0
bromo,CC(=O)Nc1cc2cccc(Br)c2[nH]1,CC(=O)Nc1cc2c[c]cc(Br)c2[nH]1 + [H],113.0
chloro,CC(=O)Nc1cc2cccc(Cl)c2[nH]1,CC(=O)Nc1cc2c[c]cc(Cl)c2[nH]1 + [H],113.0
ethynyl,C#Cc1cccc2cc(NC(C)=O)[nH]c12,C#Cc1c[c]cc2cc(NC(C)=O)[nH]c12 + [H],113.1
acetyl,CC(=O)Nc1cc2cccc(C(C)=O)c2[nH]1,CC(=O)Nc1cc2c[c]cc(C(C)=O)c2[nH]1 + [H],113.1
carbamoyl,CC(=O)Nc1cc2cccc(C(N)=O)c2[nH]1,CC(=O)Nc1cc2c[c]cc(C(N)=O)c2[nH]1 + [H],113.1
acetamido,CC(=O)Nc1cc2cccc(NC(C)=O)c2[nH]1,CC(=O)Nc1cc2c[c]cc(NC(C)=O)c2[nH]1 + [H],113.1
methoxycarbonyl,COC(=O)c1cccc2cc(NC(C)=O)[nH]c12,COC(=O)c1c[c]cc2cc(NC(C)=O)[nH]c12 + [H],113.2
fluoro,CC(=O)Nc1cc2cccc(F)c2[nH]1,CC(=O)Nc1cc2c[c]cc(F)c2[nH]1 + [H],113.2
acetoxy,CC(=O)Nc1cc2cccc(OC(C)=O)c2[nH]1,CC(=O)Nc1cc2c[c]cc(OC(C)=O)c2[nH]1 + [H],113.2
carboxy,CC(=O)Nc1cc2cccc(C(=O)O)c2[nH]1,CC(=O)Nc1cc2c[c]cc(C(=O)O)c2[nH]1 + [H],113.2
formyl,CC(=O)Nc1cc2cccc(C=O)c2[nH]1,CC(=O)Nc1cc2c[c]cc(C=O)c2[nH]1 + [H],113.2
methylsulfonyl,CC(=O)Nc1cc2cccc(S(C)(=O)=O)c2[nH]1,CC(=O)Nc1cc2c[c]cc(S(C)(=O)=O)c2[nH]1 + [H],113.4
cyano,CC(=O)Nc1cc2cccc(C#N)c2[nH]1,CC(=O)Nc1cc2c[c]cc(C#N)c2[nH]1 + [H],113.5
nitro,CC(=O)Nc1cc2cccc([N+](=O)[O-])c2[nH]1,CC(=O)Nc1cc2c[c]cc([N+](=O)[O-])c2[nH]1 + [H],113.7

substituent,molecule,product,bond dissociation enthalpy (kcal/mol)
2-furyl,CP(C)(=O)Cc1ccco1,CP(C)(=O)[CH]c1ccco1 + [H],83.6
amino,CP(C)(=O)CN,CP(C)(=O)[CH]N + [H],86.8
vinyl,C=CCP(C)(C)=O,C=C[CH]P(C)(C)=O + [H],86.9
2-thienyl,CP(C)(=O)Cc1cccs1,CP(C)(=O)[CH]c1cccs1 + [H],86.9
acetamido,CC(=O)NCP(C)(C)=O,CC(=O)N[CH]P(C)(C)=O + [H],88.5
isopropenyl,C=C(C)CP(C)(C)=O,C=C(C)[CH]P(C)(C)=O + [H],88.7
4-nitrophenyl,CP(C)(=O)Cc1ccc([N+](=O)[O-])cc1,CP(C)(=O)[CH]c1ccc([N+](=O)[O-])cc1 + [H],89.2
hydroxy,CP(C)(=O)CO,CP(C)(=O)[CH]O + [H],89.2
propynyl,CC#CCP(C)(C)=O,CC#C[CH]P(C)(C)=O + [H],89.3
4-(trifluoromethyl)phenyl,CP(C)(=O)Cc1ccc(C(F)(F)F)cc1,CP(C)(=O)[CH]c1ccc(C(F)(F)F)cc1 + [H],89.6
ethynyl,C#CCP(C)(C)=O,C#C[CH]P(C)(C)=O + [H],90.2
4-pyridyl,CP(C)(=O)Cc1ccncc1,CP(C)(=O)[CH]c1ccncc1 + [H],90.7
methylthio,CSCP(C)(C)=O,CS[CH]P(C)(C)=O + [H],91.1
methoxy,COCP(C)(C)=O,CO[CH]P(C)(C)=O + [H],92.5
phenoxy,CP(C)(=O)COc1ccccc1,CP(C)(=O)[CH]Oc1ccccc1 + [H],94.1
cyano,CP(C)(=O)CC#N,CP(C)(=O)[CH]C#N + [H],95.0
cyclopropyl,CP(C)(=O)CC1CC1,CP(C)(=O)[CH]C1CC1 + [H],95.3
acetoxy,CC(=O)OCP(C)(C)=O,CC(=O)O[CH]P(C)(C)=O + [H],96.0
chloro,CP(C)(=O)CCl,CP(C)(=O)[CH]Cl + [H],96.5
acetyl,CC(=O)CP(C)(C)=O,CC(=O)[CH]P(C)(C)=O + [H],96.5
methoxycarbonyl,COC(=O)CP(C)(C)=O,COC(=O)[CH]P(C)(C)=O + [H],97.3
carbamoyl,CP(C)(=O)CC(N)=O,CP(C)(=O)[CH]C(N)=O + [H],97.4
bromo,CP(C)(=O)CBr,CP(C)(=O)[CH]Br + [H],97.7
dihydroxyboryl,CP(C)(=O)CB(O)O,CP(C)(=O)[CH]B(O)O + [H],97.8
tert-butyl,CC(C)(C)CP(C)(C)=O,CC(C)(C)[CH]P(C)(C)=O + [H],97.9
methyl,CCP(C)(C)=O,C[CH]P(C)(C)=O + [H],98.1
chloromethyl,CP(C)(=O)CCCl,CP(C)(=O)[CH]CCl + [H],98.2
2-hydroxyethyl,CP(C)(=O)CCCO,CP(C)(=O)[CH]CCO + [H],98.2
isopropyl,CC(C)CP(C)(C)=O,CC(C)[CH]P(C)(C)=O + [H],98.3
benzyl,CP(C)(=O)CCc1ccccc1,CP(C)(=O)[CH]Cc1ccccc1 + [H],98.5
ethyl,CCCP(C)(C)=O,CC[CH]P(C)(C)=O + [H],98.6
allyl,C=CCCP(C)(C)=O,C=CC[CH]P(C)(C)=O + [H],98.8
hydroxymethyl,CP(C)(=O)CCO,CP(C)(=O)[CH]CO + [H],99.3
propargyl,C#CCCP(C)(C)=O,C#CC[CH]P(C)(C)=O + [H],99.4
cyanomethyl,CP(C)(=O)CCC#N,CP(C)(=O)[CH]CC#N + [H],100.0
methoxymethyl,COCCP(C)(C)=O,COC[CH]P(C)(C)=O + [H],100.3
fluoromethyl,CP(C)(=O)CCF,CP(C)(=O)[CH]CF + [H],100.6
methylsulfonyl,CP(C)(=O)CS(C)(=O)=O,CP(C)(=O)[CH]S(C)(=O)=O + [H],102.2
difluoromethyl,CP(C)(=O)CC(F)F,CP(C)(=O)[CH]C(F)F + [H],102.3
H,CP(C)(C)=O,[CH2]P(C)(C)=O + [H],103.0